# Calculated isomers of C6H6FNO2 (gas phase, 298.15 K, ±0.8 kJ/mol)

isomer: relative enthalpy (kJ/mol)
C#CC/C=N\OC(=O)CF: 0.0
C#CC/C=N/OC(=O)CF: 1.8